# Bond dissociation enthalpies of FC(F)(F)OCCl, computed (isolated molecules, 298.15 K, ±1.8 kJ/mol)

bond: radicals formed | bond dissociation enthalpy (kJ/mol)
C-F: [F] (fluorine atom) + F[C](F)OCCl | 531.4
C-O: F[C](F)F + [O]CCl | 416.8
C-H: FC(F)(F)O[CH]Cl + [H] (hydrogen atom) | 413.8
C-O: [O]C(F)(F)F + [CH2]Cl | 393.0
C-Cl: [CH2]OC(F)(F)F + [Cl] (chlorine atom) | 342.8